Vibrations (computed, gas phase, harmonic)

CO[C@@]1(/C(C#N)=N\O)C[C@@H](F)CO[C@@]1(O)CCc1cnon1, C12H15FN4O5

Frequencies (harmonic, cm-1): 35, 40, 56, 65, 106, 118, 123, 150, 152, 158, 162, 188, 202, 227, 243, 260, 278, 302, 323, 343, 346, 356, 389, 401, 412, 426, 436, 499, 517, 527, 544, 554, 579, 603, 631, 646, 662, 669, 729, 794, 840, 855, 878, 888, 908, 913, 924, 959, 989, 998, 1010, 1017, 1044, 1048, 1064, 1084, 1095, 1109, 1138, 1152, 1181, 1188, 1196, 1212, 1226, 1233, 1258, 1280, 1296, 1320, 1358, 1372, 1394, 1394, 1398, 1409, 1418, 1427, 1448, 1468, 1474, 1477, 1486, 1491, 1494, 1499, 1525, 1616, 1651, 2284, 3029, 3030, 3048, 3069, 3075, 3080, 3107, 3108, 3129, 3134, 3147, 3160, 3275, 3811, 3814
Zero-point energy: 178.2 kcal/mol
Entropy at 298.15 K (vibrations below 60 cm^-1 counted as 60): 607.6 J/(mol K)
Rotational constants (GHz): 0.484, 0.237, 0.210

CO[C@@]1(C(C)(C)C)CC[C@@H](C(C)=O)NC1, C12H23NO2

Frequencies (harmonic, cm-1): 34, 58, 93, 109, 136, 147, 175, 208, 219, 230, 240, 243, 278, 296, 319, 329, 339, 367, 371, 396, 405, 427, 454, 471, 513, 545, 560, 578, 625, 696, 794, 822, 832, 884, 921, 948, 950, 953, 960, 963, 992, 1010, 1016, 1049, 1053, 1078, 1114, 1129, 1150, 1168, 1177, 1183, 1204, 1221, 1238, 1255, 1268, 1279, 1290, 1312, 1333, 1353, 1372, 1392, 1396, 1403, 1407, 1408, 1433, 1466, 1472, 1477, 1478, 1485, 1488, 1493, 1495, 1499, 1509, 1514, 1516, 1519, 1525, 1530, 1769, 2976, 3020, 3031, 3037, 3038, 3041, 3053, 3053, 3060, 3084, 3096, 3101, 3102, 3106, 3110, 3116, 3120, 3122, 3125, 3131, 3138, 3164, 3486
Zero-point energy: 214.6 kcal/mol
Entropy at 298.15 K (vibrations below 60 cm^-1 counted as 60): 528.6 J/(mol K)
Rotational constants (GHz): 1.202, 0.351, 0.331

CO[C@@]1(C(C)(C)C)CCC[C@@H](/C(=N/O)S(C)(=O)=O)[C@H]1[N+](=O)[O-], C13H24N2O6S

Frequencies (harmonic, cm-1): 37, 48, 57, 71, 79, 83, 101, 129, 154, 164, 175, 185, 191, 196, 215, 226, 229, 249, 257, 261, 268, 279, 304, 311, 329, 338, 351, 360, 369, 387, 398, 413, 429, 469, 477, 489, 498, 530, 556, 571, 604, 635, 683, 732, 761, 767, 795, 825, 856, 883, 925, 939, 951, 955, 961, 966, 978, 980, 988, 1008, 1035, 1043, 1068, 1094, 1100, 1119, 1142, 1159, 1174, 1180, 1192, 1220, 1231, 1253, 1266, 1268, 1279, 1289, 1321, 1335, 1345, 1354, 1364, 1378, 1384, 1396, 1398, 1404, 1409, 1411, 1414, 1440, 1452, 1471, 1471, 1487, 1493, 1496, 1500, 1501, 1513, 1514, 1519, 1524, 1529, 1532, 1612, 1667, 3034, 3036, 3038, 3043, 3051, 3057, 3063, 3065, 3071, 3101, 3105, 3107, 3110, 3119, 3123, 3131, 3135, 3136, 3143, 3148, 3158, 3173, 3198, 3827
Zero-point energy: 240.7 kcal/mol
Entropy at 298.15 K (vibrations below 60 cm^-1 counted as 60): 665.9 J/(mol K)
Rotational constants (GHz): 0.441, 0.214, 0.189

CO[C@@]1(C(C)(C)C)CCC[C@@H](/C(=N\O)S(C)(=O)=O)[C@H]1[N+](=O)[O-], C13H24N2O6S

Frequencies (harmonic, cm-1): 27, 50, 58, 66, 90, 107, 118, 131, 139, 170, 186, 197, 208, 222, 223, 236, 251, 259, 279, 283, 297, 318, 321, 331, 353, 355, 358, 367, 376, 388, 404, 417, 428, 447, 464, 476, 505, 525, 547, 577, 584, 639, 674, 743, 756, 780, 800, 832, 875, 901, 907, 942, 949, 952, 961, 964, 968, 975, 981, 998, 1004, 1041, 1062, 1084, 1117, 1133, 1154, 1173, 1178, 1186, 1189, 1202, 1230, 1245, 1259, 1266, 1281, 1306, 1314, 1335, 1342, 1352, 1366, 1378, 1387, 1390, 1398, 1401, 1402, 1405, 1415, 1430, 1452, 1462, 1477, 1483, 1491, 1495, 1502, 1506, 1507, 1514, 1522, 1522, 1526, 1535, 1617, 1674, 3026, 3033, 3039, 3043, 3059, 3067, 3069, 3075, 3077, 3097, 3100, 3104, 3108, 3112, 3124, 3130, 3132, 3134, 3139, 3142, 3171, 3184, 3198, 3827
Zero-point energy: 241.1 kcal/mol
Entropy at 298.15 K (vibrations below 60 cm^-1 counted as 60): 654.1 J/(mol K)
Rotational constants (GHz): 0.481, 0.201, 0.187

CO[C@@]1(C(C)(C)C)CCC[C@H](/C(=N/O)S(C)(=O)=O)[C@@H]1[N+](=O)[O-], C13H24N2O6S

Frequencies (harmonic, cm-1): 42, 52, 67, 78, 84, 102, 122, 143, 172, 175, 190, 200, 210, 211, 222, 229, 232, 238, 255, 267, 283, 293, 307, 315, 331, 342, 347, 350, 364, 380, 406, 415, 427, 474, 478, 486, 504, 525, 566, 571, 595, 634, 699, 738, 749, 785, 797, 829, 863, 894, 915, 937, 949, 950, 956, 967, 969, 980, 990, 1017, 1044, 1050, 1066, 1081, 1102, 1119, 1122, 1158, 1172, 1182, 1186, 1202, 1231, 1243, 1256, 1274, 1275, 1305, 1317, 1332, 1343, 1352, 1366, 1375, 1391, 1396, 1399, 1403, 1410, 1412, 1414, 1442, 1452, 1472, 1478, 1487, 1491, 1494, 1495, 1498, 1503, 1513, 1517, 1522, 1530, 1535, 1605, 1670, 3037, 3044, 3045, 3049, 3052, 3062, 3065, 3071, 3074, 3097, 3111, 3112, 3114, 3118, 3124, 3133, 3140, 3144, 3145, 3148, 3163, 3166, 3202, 3830
Zero-point energy: 241.0 kcal/mol
Entropy at 298.15 K (vibrations below 60 cm^-1 counted as 60): 654.6 J/(mol K)
Rotational constants (GHz): 0.460, 0.204, 0.196

CO[C@@]1(C(C)(F)F)CS[C@@H](C(C)C)C1, C10H18F2OS

Frequencies (harmonic, cm-1): 36, 60, 75, 95, 123, 147, 203, 210, 220, 240, 244, 244, 284, 302, 328, 340, 350, 372, 397, 403, 424, 447, 547, 552, 586, 638, 725, 772, 786, 808, 882, 903, 924, 931, 949, 956, 974, 1026, 1039, 1066, 1106, 1123, 1140, 1171, 1180, 1189, 1196, 1215, 1230, 1233, 1266, 1270, 1292, 1308, 1330, 1354, 1368, 1390, 1404, 1420, 1423, 1475, 1479, 1490, 1492, 1497, 1499, 1504, 1510, 1510, 1523, 1529, 3023, 3028, 3029, 3040, 3067, 3071, 3076, 3093, 3097, 3105, 3106, 3115, 3118, 3134, 3141, 3150, 3157, 3174
Zero-point energy: 170.8 kcal/mol
Entropy at 298.15 K (vibrations below 60 cm^-1 counted as 60): 518.2 J/(mol K)
Rotational constants (GHz): 1.014, 0.416, 0.391